# Reaction enthalpies from bond strengths, computed (isolated molecules, 298.15 K, bond dissociation enthalpies in kcal/mol, machine-learned potential, ±0.5 kcal/mol)

COC(O)CC1CC1 + chlorine (ClCl) -> COC(O)Cl + chloromethylcyclopropane (ClCC1CC1); broken C-C in COC(O)CC1CC1 87.0, Cl-Cl in chlorine (ClCl) 57.8; formed C-Cl in COC(O)Cl 85.3, C-Cl in chloromethylcyclopropane (ClCC1CC1) 82.3; ΔH 144.8 - 167.6 = -22.8 kcal/mol

COC(O)CCl + methane (C) -> methanol (CO) + COCCCl; broken O-C in COC(O)CCl 96.8, C-H in methane (C) 104.7; formed O-C in methanol (CO) 91.8, C-H in COCCCl 92.7; ΔH 201.5 - 184.5 = 17.0 kcal/mol

COC(O)COC(C)=O + chlorine (ClCl) -> COC(O)(Cl)COC(C)=O + hydrogen chloride (Cl); broken C-H in COC(O)COC(C)=O 94.1, Cl-Cl in chlorine (ClCl) 57.8; formed C-Cl in COC(O)(Cl)COC(C)=O 82.8, H-Cl in hydrogen chloride (Cl) 103.0; ΔH 151.9 - 185.8 = -33.9 kcal/mol

COC(O)C[N+](=O)[O-] + water (O) -> COC(O)O + nitromethane (C[N+](=O)[O-]); broken C-C in COC(O)C[N+](=O)[O-] 89.5, O-H in water (O) 118.6; formed C-O in COC(O)O 103.6, C-H in nitromethane (C[N+](=O)[O-]) 101.0; ΔH 208.1 - 204.6 = 3.5 kcal/mol

COCC(O)CC#N + chlorine (ClCl) -> hydrogen chloride (Cl) + COCC(O)C(Cl)C#N; broken H-C in COCC(O)CC#N 94.6, Cl-Cl in chlorine (ClCl) 57.8; formed H-Cl in hydrogen chloride (Cl) 103.0, C-Cl in COCC(O)C(Cl)C#N 72.2; ΔH 152.4 - 175.2 = -22.8 kcal/mol

COCC(O)CC(N)=O + bromine (BrBr) -> COCC(O)Br + NC(=O)CBr; broken C-C in COCC(O)CC(N)=O 85.5, Br-Br in bromine (BrBr) 46.0; formed C-Br in COCC(O)Br 68.2, C-Br in NC(=O)CBr 66.2; ΔH 131.5 - 134.4 = -2.9 kcal/mol

COCC(O)CC1CC1 + hydrogen chloride (Cl) -> COCC(O)CCl + cyclopropane (C1CC1); broken C-C in COCC(O)CC1CC1 99.4, Cl-H in hydrogen chloride (Cl) 103.0; formed C-Cl in COCC(O)CCl 85.4, C-H in cyclopropane (C1CC1) 108.7; ΔH 202.4 - 194.1 = 8.3 kcal/mol